Geometry (computed, isolated molecules, Å, at the energy minimum)

17
C4H9NO2S
C -2.4488 -0.1258 0.3254
H 1.7859 -1.0427 1.8639
H -1.9880 -0.5241 1.2245
O -1.7412 0.9456 -1.9458
H 3.4006 0.2470 0.5466
H 2.1692 0.7816 -0.6161
O -0.5663 1.6529 0.1274
N 0.4783 -1.1779 0.3674
H 0.7361 -0.2362 -1.5634
C 2.3498 0.5026 0.4166
H -0.5265 -1.4769 -1.4327
H -3.1549 0.6652 0.5662
C 1.4990 -0.6281 0.8995
H -2.9314 -0.9065 -0.2549
H 2.1401 1.3780 1.0318
S -1.1964 0.6301 -0.6579
C -0.0057 -0.6847 -0.8986

Structure: C/C=N\CS(C)(=O)=O

15
C4H9NS
C 0.8962 -0.4041 0.3961
N -0.0741 -0.9553 -0.5336
H -1.4596 -1.3369 1.9870
S 0.9969 1.3971 0.2969
H 1.7072 2.6129 -1.5951
C -1.8354 -0.6747 1.2056
H 1.8736 -0.8154 0.1529
C -1.2795 -1.0626 -0.1363
H -2.9197 -0.7419 1.2010
H 0.8421 1.1431 -2.0937
H 2.5272 1.0424 -1.5263
H 0.6773 -0.6223 1.4438
C 1.5736 1.5513 -1.4029
H -1.5477 0.3436 1.4639
H -1.9779 -1.4772 -0.8591

Structure: C/C=N\CSC